Molecules relaxed and distorted, calculated positions (bohr). Atoms in the order of the SMILES, hydrogens last

**C[S@](=O)C[C@](N)(C#N)S(C)(=O)=O**

Relaxed:
C1: at (-3.465, 0.528, 4.880)
S2: at (-2.264, 3.132, 3.075)
O3: at (-4.019, 3.497, 0.908)
C4: at (0.594, 1.637, 1.835)
C5: at (0.206, 0.307, -0.719)
N6: at (-0.426, 1.905, -2.845)
C7: at (-1.605, -1.786, -0.554)
N8: at (-2.951, -3.503, -0.435)
S9: at (3.304, -1.099, -1.447)
C10: at (2.742, -2.896, -4.190)
O11: at (3.965, -2.740, 0.598)
O12: at (4.883, 1.013, -2.074)
H13: at (-3.822, -1.093, 3.676)
H14: at (-5.222, 1.200, 5.710)
H15: at (-2.115, 0.085, 6.369)
H16: at (1.332, 0.348, 3.263)
H17: at (1.956, 3.152, 1.537)
H18: at (0.957, 3.216, -3.050)
H19: at (-2.070, 2.808, -2.441)
H20: at (1.501, -4.461, -3.718)
H21: at (4.594, -3.578, -4.770)
H22: at (1.919, -1.670, -5.613)

0.0763 hartree higher:
C1: at (-3.526, 0.623, 5.042)
S2: at (-2.265, 3.145, 3.116)
O3: at (-4.098, 3.325, 1.012)
C4: at (0.653, 1.674, 1.792)
C5: at (0.179, 0.270, -0.767)
N6: at (-0.446, 1.924, -2.825)
C7: at (-1.741, -1.957, -0.491)
N8: at (-2.921, -3.582, -0.418)
S9: at (3.278, -1.113, -1.385)
C10: at (2.793, -2.899, -4.249)
O11: at (4.146, -2.802, 0.728)
O12: at (4.817, 1.051, -2.063)
H13: at (-3.769, -1.046, 3.750)
H14: at (-5.077, 1.113, 5.754)
H15: at (-2.023, 0.249, 6.336)
H16: at (1.280, 0.360, 3.244)
H17: at (2.040, 3.132, 1.572)
H18: at (1.033, 3.027, -2.998)
H19: at (-1.950, 2.860, -2.522)
H20: at (1.397, -4.439, -3.745)
H21: at (4.472, -3.552, -4.724)
H22: at (1.980, -1.740, -5.661)

**[SiH3]CC(Br)Br**

Relaxed:
Si1: at (2.104, 1.695, 1.137)
C2: at (-1.005, 0.769, -0.346)
C3: at (-1.187, -1.995, -1.017)
Br4: at (-4.365, -2.779, -2.685)
Br5: at (-0.784, -4.119, 1.945)
H6: at (4.170, 0.370, -0.189)
H7: at (2.180, 1.071, 3.846)
H8: at (2.418, 4.448, 0.817)
H9: at (-1.242, 1.856, -2.086)
H10: at (-2.561, 1.285, 0.905)
H11: at (0.268, -2.602, -2.321)

0.0085 hartree higher:
Si1: at (2.104, 1.695, 1.137)
C2: at (-1.005, 0.769, -0.346)
C3: at (-1.187, -1.995, -1.017)
Br4: at (-4.683, -2.856, -2.852)
Br5: at (-0.784, -4.119, 1.945)
H6: at (4.170, 0.370, -0.189)
H7: at (2.180, 1.071, 3.846)
H8: at (2.418, 4.448, 0.817)
H9: at (-1.242, 1.856, -2.086)
H10: at (-2.561, 1.285, 0.905)
H11: at (0.268, -2.602, -2.321)

**O=C(O)C[C@H]1C=CCC[C@@H]1F**

Relaxed:
O1: at (-1.734, -4.791, 3.193)
C2: at (-2.048, -4.858, 0.943)
O3: at (-2.680, -7.000, -0.287)
C4: at (-1.838, -2.661, -0.842)
C5: at (-0.826, -0.278, 0.416)
C6: at (1.916, -0.539, 1.141)
C7: at (3.626, 1.285, 0.817)
C8: at (3.005, 3.839, -0.245)
C9: at (0.159, 4.295, -0.297)
C10: at (-1.159, 1.982, -1.315)
F11: at (-3.738, 2.474, -1.573)
H12: at (-2.824, -8.297, 0.987)
H13: at (-3.722, -2.319, -1.606)
H14: at (-0.650, -3.229, -2.431)
H15: at (-1.946, 0.071, 2.117)
H16: at (2.477, -2.326, 1.966)
H17: at (5.571, 0.929, 1.347)
H18: at (3.790, 4.002, -2.150)
H19: at (3.929, 5.305, 0.875)
H20: at (-0.539, 4.653, 1.611)
H21: at (-0.313, 5.926, -1.460)
H22: at (-0.457, 1.536, -3.210)

0.2151 hartree higher:
O1: at (-1.692, -4.720, 2.994)
C2: at (-2.020, -5.001, 0.913)
O3: at (-2.820, -6.705, -0.299)
C4: at (-1.958, -2.645, -0.941)
C5: at (-1.242, -0.018, 0.566)
C6: at (1.948, -0.553, 1.052)
C7: at (3.465, 1.424, 0.964)
C8: at (3.153, 3.936, -0.209)
C9: at (0.158, 4.412, -0.289)
C10: at (-1.114, 1.835, -1.001)
F11: at (-3.604, 2.473, -1.451)
H12: at (-2.639, -8.300, 1.075)
H13: at (-3.830, -2.542, -1.860)
H14: at (-0.640, -3.242, -2.504)
H15: at (-2.040, 0.298, 2.216)
H16: at (2.368, -2.482, 2.075)
H17: at (5.457, 0.784, 1.266)
H18: at (3.799, 4.067, -2.335)
H19: at (3.839, 5.329, 0.693)
H20: at (-0.759, 4.573, 1.565)
H21: at (-0.235, 5.955, -1.466)
H22: at (-0.420, 1.521, -3.211)

**O=C(/C=C/c1ccco1)CBr**

0.0208 hartree higher:
O1: at (0.048, -5.990, 0.249)
C2: at (0.322, -4.482, -1.459)
C3: at (0.149, -1.723, -1.113)
C4: at (-0.256, -0.758, 1.200)
C5: at (-0.469, 1.881, 1.771)
C6: at (-0.795, 3.126, 4.009)
C7: at (-0.840, 5.754, 3.422)
C8: at (-0.542, 5.911, 0.879)
O9: at (-0.313, 3.581, -0.162)
C10: at (0.828, -5.664, -4.116)
Br11: at (4.097, -4.211, -5.252)
H12: at (0.369, -0.512, -2.745)
H13: at (-0.424, -2.046, 2.780)
H14: at (-0.972, 2.253, 5.836)
H15: at (-1.062, 7.313, 4.707)
H16: at (-0.457, 7.471, -0.415)
H17: at (-0.554, -4.685, -5.450)
H18: at (0.876, -7.466, -4.139)

Relaxed:
O1: at (0.048, -5.990, 0.249)
C2: at (0.322, -4.482, -1.459)
C3: at (0.149, -1.723, -1.113)
C4: at (-0.256, -0.758, 1.200)
C5: at (-0.469, 1.881, 1.771)
C6: at (-0.795, 3.126, 4.009)
C7: at (-0.840, 5.754, 3.422)
C8: at (-0.542, 5.911, 0.879)
O9: at (-0.313, 3.581, -0.162)
C10: at (0.821, -5.420, -4.114)
Br11: at (4.097, -4.211, -5.252)
H12: at (0.369, -0.512, -2.745)
H13: at (-0.424, -2.046, 2.780)
H14: at (-0.972, 2.253, 5.836)
H15: at (-1.062, 7.313, 4.707)
H16: at (-0.457, 7.471, -0.415)
H17: at (-0.554, -4.685, -5.450)
H18: at (0.876, -7.466, -4.139)

**COc1ccc([C@H](C=O)CCC#N)cc1**

Relaxed:
C1: at (0.117, -8.339, -1.838)
O2: at (1.277, -6.883, 0.080)
C3: at (1.095, -4.333, -0.125)
C4: at (2.283, -2.941, 1.779)
C5: at (2.192, -0.331, 1.741)
C6: at (0.921, 0.960, -0.187)
C7: at (0.769, 3.814, -0.153)
C8: at (3.419, 4.876, -0.019)
O9: at (4.196, 6.181, 1.681)
C10: at (-0.873, 4.834, 1.985)
C11: at (-3.550, 3.743, 1.942)
C12: at (-4.796, 4.173, -0.489)
N13: at (-5.695, 4.508, -2.454)
C14: at (-0.239, -0.447, -2.074)
C15: at (-0.168, -3.081, -2.063)
H16: at (0.453, -10.298, -1.339)
H17: at (0.956, -7.943, -3.680)
H18: at (-1.913, -7.989, -1.917)
H19: at (3.267, -3.949, 3.257)
H20: at (3.125, 0.724, 3.227)
H21: at (-0.009, 4.420, -1.974)
H22: at (4.663, 4.329, -1.604)
H23: at (-0.944, 6.888, 1.868)
H24: at (-0.008, 4.370, 3.796)
H25: at (-4.698, 4.590, 3.425)
H26: at (-3.501, 1.710, 2.268)
H27: at (-1.245, 0.516, -3.573)
H28: at (-1.098, -4.109, -3.558)

0.4088 hartree higher:
C1: at (0.152, -8.065, -1.536)
O2: at (1.473, -7.014, -0.023)
C3: at (1.379, -4.401, -0.328)
C4: at (2.544, -3.048, 1.504)
C5: at (2.020, -0.163, 2.093)
C6: at (0.915, 1.041, -0.341)
C7: at (0.776, 4.002, 0.122)
C8: at (3.252, 4.734, 0.036)
O9: at (4.240, 5.949, 1.661)
C10: at (-0.962, 4.710, 2.057)
C11: at (-3.729, 3.866, 1.974)
C12: at (-4.589, 4.290, -0.426)
N13: at (-5.640, 4.591, -2.600)
C14: at (-0.438, -0.495, -2.185)
C15: at (-0.002, -2.933, -2.042)
H16: at (0.419, -10.503, -1.524)
H17: at (0.714, -8.092, -3.532)
H18: at (-2.034, -8.042, -2.049)
H19: at (3.424, -3.968, 3.441)
H20: at (3.296, 0.578, 2.977)
H21: at (0.108, 4.559, -2.362)
H22: at (4.364, 4.441, -1.624)
H23: at (-0.949, 7.149, 1.822)
H24: at (0.049, 4.056, 3.643)
H25: at (-4.634, 4.315, 3.300)
H26: at (-3.489, 1.697, 2.096)
H27: at (-1.312, 0.573, -3.475)
H28: at (-0.824, -4.136, -4.037)

**O=[N+]([O-])/C=C\[C@H](O)Cc1ccccc1**

0.0219 hartree higher:
O1: at (-5.413, -1.850, -0.753)
N2: at (-6.038, -3.718, 0.436)
O3: at (-8.222, -4.691, 0.412)
C4: at (-4.308, -4.864, 2.040)
C5: at (-1.793, -4.455, 2.078)
C6: at (-0.359, -2.565, 0.562)
O7: at (2.156, -3.563, 0.420)
C8: at (-0.363, 0.076, 1.803)
C9: at (1.097, 1.931, 0.188)
C10: at (0.051, 2.952, -2.004)
C11: at (1.375, 4.581, -3.524)
C12: at (3.928, 5.180, -2.865)
C13: at (5.085, 4.152, -0.785)
C14: at (3.612, 2.551, 0.865)
H15: at (-5.121, -6.352, 3.270)
H16: at (-0.597, -5.500, 3.377)
H17: at (-1.108, -2.455, -1.262)
H18: at (3.194, -2.354, -0.415)
H19: at (0.394, -0.074, 3.604)
H20: at (-2.423, 0.665, 1.886)
H21: at (-1.915, 2.460, -2.448)
H22: at (0.519, 5.240, -5.163)
H23: at (4.961, 6.412, -4.085)
H24: at (6.895, 4.509, -0.261)
H25: at (4.404, 1.863, 2.524)

Relaxed:
O1: at (-5.429, -1.865, -0.770)
N2: at (-6.079, -3.716, 0.462)
O3: at (-8.196, -4.643, 0.431)
C4: at (-4.253, -4.939, 2.100)
C5: at (-1.790, -4.436, 2.093)
C6: at (-0.320, -2.576, 0.558)
O7: at (2.187, -3.535, 0.514)
C8: at (-0.405, 0.066, 1.761)
C9: at (1.085, 1.905, 0.192)
C10: at (0.020, 2.943, -1.990)
C11: at (1.416, 4.555, -3.519)
C12: at (3.902, 5.146, -2.895)
C13: at (4.980, 4.123, -0.733)
C14: at (3.575, 2.511, 0.802)
H15: at (-5.136, -6.349, 3.272)
H16: at (-0.651, -5.528, 3.398)
H17: at (-1.083, -2.457, -1.352)
H18: at (3.214, -2.334, -0.383)
H19: at (0.378, -0.065, 3.663)
H20: at (-2.370, 0.662, 1.893)
H21: at (-1.914, 2.483, -2.477)
H22: at (0.565, 5.352, -5.198)
H23: at (4.987, 6.400, -4.088)
H24: at (6.907, 4.578, -0.233)
H25: at (4.413, 1.726, 2.496)

**CS/C(=C\CO)C1CC1**

0.0091 hartree higher:
C1: at (-0.096, -5.172, 0.378)
S2: at (2.064, -2.666, 1.188)
C3: at (0.286, 0.057, 0.411)
C4: at (0.739, 2.255, 1.590)
C5: at (2.657, 2.763, 3.682)
O6: at (1.363, 4.062, 5.718)
C7: at (-1.568, -0.177, -1.690)
C8: at (-2.003, 1.970, -3.491)
C9: at (-0.636, -0.363, -4.370)
H10: at (-1.821, -5.059, 1.488)
H11: at (0.885, -6.916, 0.842)
H12: at (-0.530, -5.158, -1.629)
H13: at (-0.295, 3.910, 0.966)
H14: at (4.123, 3.826, 3.127)
H15: at (3.275, 0.874, 4.420)
H16: at (-0.077, 3.111, 6.272)
H17: at (-3.214, -1.312, -1.258)
H18: at (-3.907, 2.274, -4.155)
H19: at (-0.897, 3.663, -3.239)
H20: at (-1.601, -1.632, -5.642)
H21: at (1.380, -0.215, -4.647)

Relaxed:
C1: at (-0.096, -5.172, 0.378)
S2: at (2.064, -2.666, 1.188)
C3: at (0.286, 0.057, 0.411)
C4: at (0.739, 2.255, 1.590)
C5: at (2.529, 2.670, 3.730)
O6: at (1.363, 4.062, 5.718)
C7: at (-1.568, -0.177, -1.690)
C8: at (-2.003, 1.970, -3.491)
C9: at (-0.636, -0.363, -4.370)
H10: at (-1.821, -5.059, 1.488)
H11: at (0.885, -6.916, 0.842)
H12: at (-0.530, -5.158, -1.629)
H13: at (-0.295, 3.910, 0.966)
H14: at (4.123, 3.826, 3.127)
H15: at (3.275, 0.874, 4.420)
H16: at (-0.077, 3.111, 6.272)
H17: at (-3.214, -1.312, -1.258)
H18: at (-3.907, 2.274, -4.155)
H19: at (-0.897, 3.663, -3.239)
H20: at (-1.601, -1.632, -5.642)
H21: at (1.380, -0.215, -4.647)